Calculated isomers (gas phase, 298.15 K)

C9H12O4 (±0.2 kcal/mol):

isomer: ΔH relative to the lowest isomer listed (kcal/mol)
CC(=O)O/C=C/[C@@H]1C[C@@H]1OC(C)=O: 1.4
CC(=O)O/C=C/[C@@H]1C[C@H]1OC(C)=O: 1.2
CC(=O)O/C=C\[C@@H]1C[C@H]1OC(C)=O: 0.9
CC(=O)O/C=C\[C@@H]1C[C@@H]1OC(C)=O: 0.0

C7H14O4 (±0.2 kcal/mol):

CC(=O)C[C@@H](O)[C@@H](O)CCO: 0.6
CC(=O)C[C@@H](O)[C@H](O)CCO: 0.0

C16H27ClO2 (±0.8 kcal/mol):

Cl[C@@H]1C[C@@H](CC[C@@H]2CCOC2)C[C@H]2CCOCC[C@H]21: 9.2
Cl[C@@H]1CCC[C@@H](O[C@H]2CC[C@@H]3CCOCC[C@H]3C2)C1: 0.0